# Calculated tautomers (gas phase, 298.15 K, ±2 kJ/mol)

| tautomer A | tautomer B | ΔH (A to B) (kJ/mol) | ΔG (A to B) (kJ/mol) | B at equilibrium (%) |
| --- | --- | --- | --- | --- |
| C=CC(=O)Cc1ccc(N)cc1 | C=CC(O)=Cc1ccc(N)cc1 | 19 | 20 | <1 |
| C=CC(=O)Cc1ccc(OC)cc1 | C=CC(O)=Cc1ccc(OC)cc1 | 19 | 20 | <1 |